Conformers (calculated, isolated molecules, atoms numbered as in the SMILES, hydrogens last, ±0.4 kJ/mol)

**NC/C=C\c1cccc([N+](=O)[O-])c1**

| conformer | shape | energy above the lowest (kJ/mol) |
| --- | --- | --- |
| 1 | H14-N1-C2-C3 -51°; N1-C2-C3-C4 -92°; C3-C4-C5-C6 35°; C8-C9-N10-O11 179° | 0.0 |
| 2 | H14-N1-C2-C3 68°; N1-C2-C3-C4 -145°; C3-C4-C5-C6 146°; C8-C9-N10-O11 0° | 0.3 |
| 3 | H14-N1-C2-C3 -178°; N1-C2-C3-C4 -114°; C3-C4-C5-C6 -141°; C8-C9-N10-O11 180° | 2.3 |
| 4 | H14-N1-C2-C3 -56°; N1-C2-C3-C4 136°; C3-C4-C5-C6 -145°; C8-C9-N10-O11 0° | 2.4 |
| 5 | H14-N1-C2-C3 175°; N1-C2-C3-C4 123°; C3-C4-C5-C6 -91°; C8-C9-N10-O11 178° | 8.8 |

**NCC/C=C/c1cccc(Br)c1**

| conformer | shape | energy above the lowest (kJ/mol) |
| --- | --- | --- |
| 1 | H13-N1-C2-C3 -62°; N1-C2-C3-C4 66°; C2-C3-C4-C5 -112°; C4-C5-C6-C7 -164° | 0.0 |
| 2 | H13-N1-C2-C3 -53°; N1-C2-C3-C4 66°; C2-C3-C4-C5 -111°; C4-C5-C6-C7 167° | 1.2 |
| 3 | H13-N1-C2-C3 -63°; N1-C2-C3-C4 -65°; C2-C3-C4-C5 111°; C4-C5-C6-C7 13° | 1.4 |
| 4 | H13-N1-C2-C3 70°; N1-C2-C3-C4 65°; C2-C3-C4-C5 125°; C4-C5-C6-C7 9° | 3.0 |
| 5 | H13-N1-C2-C3 172°; N1-C2-C3-C4 -65°; C2-C3-C4-C5 -125°; C4-C5-C6-C7 170° | 3.1 |

**NCC/C=C\c1cccc(Br)c1**

| conformer | shape | energy above the lowest (kJ/mol) |
| --- | --- | --- |
| 1 | H13-N1-C2-C3 -65°; N1-C2-C3-C4 63°; C2-C3-C4-C5 -115°; C4-C5-C6-C7 41° | 0.0 |
| 2 | H13-N1-C2-C3 63°; N1-C2-C3-C4 66°; C2-C3-C4-C5 -112°; C4-C5-C6-C7 133° | 4.6 |
| 3 | H13-N1-C2-C3 -177°; N1-C2-C3-C4 178°; C2-C3-C4-C5 108°; C4-C5-C6-C7 140° | 4.9 |
| 4 | H13-N1-C2-C3 61°; N1-C2-C3-C4 65°; C2-C3-C4-C5 -120°; C4-C5-C6-C7 -47° | 4.9 |
| 5 | H13-N1-C2-C3 57°; N1-C2-C3-C4 -179°; C2-C3-C4-C5 -108°; C4-C5-C6-C7 -140° | 5.3 |